Enthalpies of isomers of C14H19NO (calculated, isolated molecules, 298.15 K, from a machine-learned potential, ±1.1 kJ/mol)

isomer,ΔH relative to the lowest isomer listed (kJ/mol)
c1ccc2c(c1)NC[C@H]1COCCCC[C@H]21,4
c1ccc2c(c1)NC[C@H]1COCCCC[C@@H]21,0